## Electron affinities of radicals (calculated, isolated molecules, 298.15 K, ±0.5 kcal/mol)

radical                anion                   electron affinity (kcal/mol)
C#CC1CO[C](C(=O)OC)C1  C#CC1CO[C-](C(=O)OC)C1  26.9
C#CC1CO[C](C#N)C1      C#CC1CO[C-](C#N)C1      28.7
C#CC1CO[C](C(=O)O)C1   C#CC1CO[C-](C(=O)O)C1   31.3
[C]#CC1COC(C(=O)OC)C1  [C-]#CC1COC(C(=O)OC)C1  74.3
[C]#CC1COC(Br)C1       [C-]#CC1COC(Br)C1       77.0
[C]#CC1COC(C(=O)O)C1   [C-]#CC1COC(C(=O)O)C1   79.5
[C]#CC1COC(C#N)C1      [C-]#CC1COC(C#N)C1      79.7
C#CC1COC(C([O])=O)C1   C#CC1COC(C(=O)[O-])C1   86.7